# Reaction energies (computed, isolated molecules, 298.15 K, ±0.9 kcal/mol)

| reaction | type | ΔH (kcal/mol) | ΔG (kcal/mol) | log10 K |
| --- | --- | --- | --- | --- |
| CC(O)(C#N)c1ccc2cc(C(N)=O)oc2c1 → CC(=O)c1ccc2cc(C(N)=O)oc2c1 + hydrogen cyanide, C#N | reverse of the addition of hydrogen cyanide to the carbonyl group | 6.5 | -4.9 | 3.6 |
| ethane, CC + O=Cc1ccc2cc(C3CC3)oc2c1 → CC(=O)c1ccc2cc(C3CC3)oc2c1 + methane, C | reverse of the exchange of groups with methane | -8.2 | -7.4 | 5.5 |